Tautomeric equilibria, computed (isolated molecules, 298.15 K, ±1.9 kJ/mol)

tautomer A: tautomer B, ΔH (A to B) (kJ/mol), ΔG (A to B) (kJ/mol), B at equilibrium (%)
CC(C)COC(=O)CP(C)C: CC(C)COC(O)=CP(C)C, 94, 92, <1
O=[N+]([O-])CN=CCC1CC1: [O-][N+](O)=CN=CCC1CC1, 37, 38, <1
COC(N)C(=O)NCC#N: COC(=N)C(O)NCC#N, 50, 56, <1
COC(N)C(=O)NCC#N: COC(N)=C(O)NCC#N, 112, 111, <1
COC(N)C(=O)NCC#N: COC(N)C(O)=NCC#N, 49, 49, <1
O=C(O)C(CO)CC1CO1: OCC(CC1CO1)=C(O)O, 89, 87, <1